Effects of one substituent (computed, gas phase, 298.15 K, machine-learned potential, ±0.6 kcal/mol)

Bond dissociation enthalpy:

substituent: molecule | product | bond dissociation enthalpy (kcal/mol)
vinyl: C=CC(C)CCC=O | C=C[CH]CCC=O + [CH3] | 75.6
phenyl: CC(CCC=O)c1ccccc1 | [CH3] + O=CCC[CH]c1ccccc1 | 78.6
formyl: CC(C=O)CCC=O | [CH3] + O=C[CH]CCC=O | 79.9
dimethylamino: CC(CCC=O)N(C)C | [CH3] + CN(C)[CH]CCC=O | 81.7
methoxycarbonyl: COC(=O)C(C)CCC=O | COC(=O)[CH]CCC=O + [CH3] | 82.7
cyano: CC(C#N)CCC=O | [CH3] + N#C[CH]CCC=O | 83.1
amino: CC(N)CCC=O | [CH3] + N[CH]CCC=O | 83.3
hydroxy: CC(O)CCC=O | [CH3] + O=CCC[CH]O | 84.8
dimethylphosphoryl: CC(CCC=O)P(C)(C)=O | [CH3] + CP(C)(=O)[CH]CCC=O | 85.4
methoxy: COC(C)CCC=O | CO[CH]CCC=O + [CH3] | 86.7
cyclopropyl: CC(CCC=O)C1CC1 | [CH3] + O=CCC[CH]C1CC1 | 87.0
hydroxymethyl: CC(CO)CCC=O | [CH3] + O=CCC[CH]CO | 88.2

vinyl: C=CCOC(=O)C(N)S(C)(=O)=O | [CH2]C=C + CS(=O)(=O)C(N)C([O])=O | 77.8
formyl: CS(=O)(=O)C(N)C(=O)OCC=O | CS(=O)(=O)C(N)C([O])=O + [CH2]C=O | 82.9
carboxy: CS(=O)(=O)C(N)C(=O)OCC(=O)O | CS(=O)(=O)C(N)C([O])=O + [CH2]C(=O)O | 86.3
chloro: CS(=O)(=O)C(N)C(=O)OCCl | CS(=O)(=O)C(N)C([O])=O + [CH2]Cl | 88.2
nitro: CS(=O)(=O)C(N)C(=O)OC[N+](=O)[O-] | CS(=O)(=O)C(N)C([O])=O + [CH2][N+](=O)[O-] | 89.3
cyclopropyl: CS(=O)(=O)C(N)C(=O)OCC1CC1 | CS(=O)(=O)C(N)C([O])=O + [CH2]C1CC1 | 90.8
carbamoyl: CS(=O)(=O)C(N)C(=O)OCC(N)=O | CS(=O)(=O)C(N)C([O])=O + [CH2]C(N)=O | 91.0
amino: CS(=O)(=O)C(N)C(=O)OCN | CS(=O)(=O)C(N)C([O])=O + [CH2]N | 92.5
ethyl: CCCOC(=O)C(N)S(C)(=O)=O | [CH2]CC + CS(=O)(=O)C(N)C([O])=O | 94.0
isopropyl: CC(C)COC(=O)C(N)S(C)(=O)=O | [CH2]C(C)C + CS(=O)(=O)C(N)C([O])=O | 94.5
tert-butyl: CC(C)(C)COC(=O)C(N)S(C)(=O)=O | [CH2]C(C)(C)C + CS(=O)(=O)C(N)C([O])=O | 95.0
hydroxy: CS(=O)(=O)C(N)C(=O)OCO | CS(=O)(=O)C(N)C([O])=O + [CH2]O | 95.6

Loss of water:

substituent: molecule | product | reaction enthalpy (kcal/mol)
cyano: COc1ccc(C(O)(CC#N)OC)cc1 | COC(=CC#N)c1ccc(OC)cc1 + O | 11.0
H: COc1ccc(C(C)(O)OC)cc1 | C=C(OC)c1ccc(OC)cc1 + O | 14.2
allyl: C=CCCC(O)(OC)c1ccc(OC)cc1 | C=CCC=C(OC)c1ccc(OC)cc1 + O | 15.0
amino: COc1ccc(C(O)(CN)OC)cc1 | COC(=CN)c1ccc(OC)cc1 + O | 15.0
carboxymethyl: COc1ccc(C(O)(CCC(=O)O)OC)cc1 | COC(=CCC(=O)O)c1ccc(OC)cc1 + O | 15.4
methoxymethyl: COCCC(O)(OC)c1ccc(OC)cc1 | COCC=C(OC)c1ccc(OC)cc1 + O | 17.5